Reaction enthalpies from bond strengths, calculated (isolated molecules, 298.15 K, bond dissociation enthalpies in kJ/mol, ±1.8 kJ/mol):

CCCC#CF + [H][H] → C#CCCC + F: ΔH -155 kJ/mol
  broken: C-F in CCCC#CF 537, H-H in [H][H] 435
  formed: C-H in C#CCCC 557, F-H in F 570